## Computed enthalpies of homolysis (gas phase, 298.15 K, ±0.6 kcal/mol)

### O=[N+]([O-])Nc1ncccc1Cl

bond: radicals formed, enthalpy of homolysis (kcal/mol)
C-N: [NH][N+](=O)[O-] + Clc1[c]nccc1, 99.9
C-Cl: O=[N+]([O-])Nc1[c]cccn1 + chlorine atom ([Cl]), 94.1
N-H: O=[N+]([O-])[N]c1ncccc1Cl + hydrogen atom ([H]), 91.8
C-H: O=[N+]([O-])Nc1n[c]ccc1Cl + hydrogen atom ([H]), 109.5
C-H: O=[N+]([O-])Nc1nc[c]cc1Cl + hydrogen atom ([H]), 114.3
C-H: O=[N+]([O-])Nc1ncc[c]c1Cl + hydrogen atom ([H]), 114.6
N-N: O=[N+][O-] + [NH]c1ncccc1Cl, 35.3

### 2-(4-nitrophenyl)pyridine (O=[N+]([O-])c1ccc(-c2ccccn2)cc1)

C-C: O=[N+]([O-])c1cc[c]cc1 + [c]1ccccn1, 115.0
C-H: O=[N+]([O-])c1[c]cc(-c2ccccn2)cc1 + hydrogen atom ([H]), 115.4
C-H: O=[N+]([O-])c1c[c]c(-c2ccccn2)cc1 + hydrogen atom ([H]), 112.1
C-H: O=[N+]([O-])c1ccc(-c2[c]cccn2)cc1 + hydrogen atom ([H]), 111.7
C-H: O=[N+]([O-])c1ccc(-c2c[c]ccn2)cc1 + hydrogen atom ([H]), 112.3
C-H: O=[N+]([O-])c1ccc(-c2cc[c]cn2)cc1 + hydrogen atom ([H]), 113.9
C-H: O=[N+]([O-])c1ccc(-c2ccc[c]n2)cc1 + hydrogen atom ([H]), 107.4
C-N: O=[N+][O-] + [c]1ccc(-c2ccccn2)cc1, 74.0

### 3-(4-nitrophenyl)pyridine (O=[N+]([O-])c1ccc(-c2cccnc2)cc1)

C-C: O=[N+]([O-])c1cc[c]cc1 + [c]1cccnc1, 118.7
C-H: O=[N+]([O-])c1[c]cc(-c2cccnc2)cc1 + hydrogen atom ([H]), 115.6
C-H: O=[N+]([O-])c1c[c]c(-c2cccnc2)cc1 + hydrogen atom ([H]), 113.3
C-H: O=[N+]([O-])c1ccc(-c2[c]ccnc2)cc1 + hydrogen atom ([H]), 112.1
C-H: O=[N+]([O-])c1ccc(-c2c[c]cnc2)cc1 + hydrogen atom ([H]), 113.4
C-H: O=[N+]([O-])c1ccc(-c2cc[c]nc2)cc1 + hydrogen atom ([H]), 107.9
C-H: O=[N+]([O-])c1ccc(-c2[c]nccc2)cc1 + hydrogen atom ([H]), 106.6
C-N: O=[N+][O-] + [c]1ccc(-c2cccnc2)cc1, 73.6

### O=[N+]([O-])c1ccc(-c2cccnc2S)cc1

C-C: O=[N+]([O-])c1cc[c]cc1 + Sc1[c]cccn1, 118.3
C-S: O=[N+]([O-])c1ccc(-c2[c]nccc2)cc1 + sulfanyl radical ([SH]), 83.5
C-H: O=[N+]([O-])c1[c]cc(-c2cccnc2S)cc1 + hydrogen atom ([H]), 115.6
C-H: O=[N+]([O-])c1c[c]c(-c2cccnc2S)cc1 + hydrogen atom ([H]), 113.0
C-H: O=[N+]([O-])c1ccc(-c2[c]ccnc2S)cc1 + hydrogen atom ([H]), 112.6
C-H: O=[N+]([O-])c1ccc(-c2c[c]cnc2S)cc1 + hydrogen atom ([H]), 114.2
C-H: O=[N+]([O-])c1ccc(-c2cc[c]nc2S)cc1 + hydrogen atom ([H]), 108.2
S-H: O=[N+]([O-])c1ccc(-c2cccnc2[S])cc1 + hydrogen atom ([H]), 87.3
C-N: O=[N+][O-] + Sc1ncccc1-c1cc[c]cc1, 73.5